Computed bond lengths and angles (gas phase, atoms numbered as in the SMILES, hydrogens last)

C=C[C@H](CN)C[C@H](C=C)C(F)F

bond: length (Å)
- C1=C2: 1.334
- C2-C3: 1.506
- C3-C4: 1.529
- C4-N5: 1.457
- C3-C6: 1.534
- C6-C7: 1.531
- C7-C8: 1.500
- C8=C9: 1.332
- C7-C10: 1.515
- C10-F11: 1.362
- C10-F12: 1.360

angle: value (degrees)
- C1-C2-C3: 126.1
- C2-C3-C4: 113.4
- C2-C3-C6: 110.9
- C4-C3-C6: 109.3
- C3-C4-N5: 116.3
- C3-C6-C7: 114.1
- C6-C7-C8: 112.3
- C6-C7-C10: 110.7
- C8-C7-C10: 109.3
- C7-C8-C9: 124.0
- C7-C10-F11: 110.7
- C7-C10-F12: 110.5
- F11-C10-F12: 106.8

O=C(NC1CCCCCC1)c1ncno1

bond: length (Å)
- O1=C2: 1.215
- C2-N3: 1.345
- N3-C4: 1.458
- C4-C5: 1.531
- C5-C6: 1.529
- C6-C7: 1.528
- C7-C8: 1.525
- C8-C9: 1.529
- C9-C10: 1.529
- C2-C11: 1.500
- C11:N12: 1.299
- N12:C13: 1.371
- C13:N14: 1.302
- N14:O15: 1.396
- C10-C4: 1.528
- O15:C11: 1.327

angle: value (degrees)
- O1-C2-N3: 126.1
- O1-C2-C11: 121.7
- N3-C2-C11: 112.2
- C2-N3-C4: 122.0
- N3-C4-C5: 111.0
- N3-C4-C10: 107.4
- C5-C4-C10: 115.4
- C4-C5-C6: 115.5
- C5-C6-C7: 113.0
- C6-C7-C8: 115.7
- C7-C8-C9: 115.8
- C8-C9-C10: 113.0
- C9-C10-C4: 115.4
- C2-C11-N12: 127.1

O=C(/C=C/S)CC(F)(F)F

bond: length (Å)
- O1=C2: 1.214
- C2-C3: 1.474
- C3=C4: 1.341
- C4-S5: 1.729
- C2-C6: 1.523
- C6-C7: 1.507
- C7-F8: 1.337
- C7-F9: 1.341
- C7-F10: 1.334

angle: value (degrees)
- O1-C2-C3: 123.2
- O1-C2-C6: 119.7
- C3-C2-C6: 117.1
- C2-C3-C4: 119.4
- C3-C4-S5: 127.7
- C2-C6-C7: 113.3
- C6-C7-F8: 110.8
- C6-C7-F9: 112.2
- C6-C7-F10: 111.8
- F8-C7-F9: 107.0
- F8-C7-F10: 107.6
- F9-C7-F10: 107.2